Calculated isomers of C11H13ClFNO2S (isolated molecules, 298.15 K, ±0.012 eV)

isomer: enthalpy above the lowest of these (eV)
O=S(=O)(Nc1ccccc1)[C@]1(F)CCC[C@H]1Cl: 0.000
O=S(=O)(Nc1ccccc1)[C@]1(F)CCC[C@@H]1Cl: 0.038